Computed electron affinities of radicals (gas phase, 298.15 K, ±2 kJ/mol)

radical	anion	electron affinity (kJ/mol)
CC(C1CCOCC1)C1CCCC1[S]	CC(C1CCOCC1)C1CCCC1[S-]	226.5
CC(C1CCOC2=C(CC1)[N]N=N2)C1CCc2cccnc21	CC(C1CCOc2nn[n-]c2CC1)C1CCc2cccnc21	301.7
CC(C1C[N]1)[Si](C)(C)C	CC(C1C[N-]1)[Si](C)(C)C	102.6
CC(C=N[O])OC1CC1	CC(C=N[O-])OC1CC1	165.7
CC(C=N[O])c1cnnc(CCO)n1	CC(C=N[O-])c1cnnc(CCO)n1	229.8
CC(C=NO)c1cnnc(CC[O])n1	CC(C=NO)c1cnnc(CC[O-])n1	220.4